Calculated reaction enthalpies from bond strengths (gas phase, 298.15 K, bond dissociation enthalpies in kcal/mol, from a machine-learned potential, ±0.5 kcal/mol)

CN(C)C(=O)CC1CC1 + water, O → CN(CO)C(=O)CC1CC1 + hydrogen, [H][H]: ΔH 15.0 kcal/mol
  broken: C-H in CN(C)C(=O)CC1CC1 93.1, O-H in water, O 118.6
  formed: C-O in CN(CO)C(=O)CC1CC1 92.6, H-H in hydrogen, [H][H] 104.1

CN(C)C(=O)CC1CO1 + hydrogen peroxide, OO → CN(C)C(=O)CO + hydroxyoxirane, OC1CO1: ΔH -56.0 kcal/mol
  broken: C-C in CN(C)C(=O)CC1CO1 93.2, O-O in hydrogen peroxide, OO 50.1
  formed: C-O in CN(C)C(=O)CO 93.8, C-O in hydroxyoxirane, OC1CO1 105.5

CN(C)C(=O)CCC#N + ammonia, N → N#CCCC(N)=O + dimethylamine, CNC: ΔH 5.7 kcal/mol
  broken: C-N in CN(C)C(=O)CCC#N 92.3, N-H in ammonia, N 107.2
  formed: C-N in N#CCCC(N)=O 100.0, N-H in dimethylamine, CNC 93.8